Calculated conformers of C1C[C@H]2CNN[C@H]2CCS1 (gas phase, atoms numbered as in the SMILES, hydrogens last, from a machine-learned potential, ±0.4 kJ/mol)

conformer: shape; relative energy (kJ/mol)
- 1: differs in other angles; 0.0
- 2: differs in other angles; 0.5
- 3: differs in other angles; 1.4
- 4: differs in other angles; 6.6
- 5: differs in other angles; 22.9